Relaxed molecules: computed positions (bohr); atoms in the order of the SMILES, hydrogens last

C=CC/C(Cc1ccc(F)cc1)=N\C

atom	x (bohr)	y (bohr)	z (bohr)
C1	2.759	5.867	1.839
C2	0.341	5.297	1.437
C3	-0.764	2.674	1.464
C4	1.220	0.627	1.590
C5	2.192	-0.311	-0.918
C6	0.241	-1.905	-2.254
C7	-0.539	-4.188	-1.183
C8	-2.346	-5.684	-2.355
C9	-3.370	-4.864	-4.618
F10	-5.118	-6.306	-5.767
C11	-2.655	-2.617	-5.735
C12	-0.838	-1.144	-4.531
N13	2.118	-0.355	3.596
C14	1.178	0.535	6.027
H15	4.152	4.420	2.226
H16	3.399	7.804	1.796
H17	-0.993	6.809	1.065
H18	-2.085	2.508	3.040
H19	-1.879	2.404	-0.252
H20	3.898	-1.405	-0.563
H21	2.685	1.307	-2.101
H22	0.284	-4.787	0.592
H23	-2.957	-7.459	-1.554
H24	-3.502	-2.047	-7.502
H25	-0.247	0.618	-5.385
H26	2.529	0.010	7.482
H27	-0.612	-0.387	6.472
H28	0.903	2.579	6.091

Angles: C1–C2–C3 125°, C2–C3–C4 113°, C3–C4–C5 116°, C3–C4–N13 126°, C5–C4–N13 118°, C4–C5–C6 111°, C5–C6–C7 120°, C5–C6–C12 122°, C7–C6–C12 119°, C6–C7–C8 121°, C7–C8–C9 119°, C8–C9–F10 119°, C8–C9–C11 122°, F10–C9–C11 119°, C9–C11–C12 118°, C6–C12–C11 121°, C4–N13–C14 118°

C=C(C)CC(=O)[C@H](O)c1cccs1

atom	x (bohr)	y (bohr)	z (bohr)
C1	-2.551	0.523	3.938
C2	-1.029	2.256	2.923
C3	0.756	3.822	4.466
C4	-1.034	2.774	0.117
C5	1.539	2.330	-1.033
O6	2.790	4.003	-1.972
C7	2.634	-0.352	-0.957
O8	5.054	-0.342	-2.029
C9	0.906	-2.179	-2.264
C10	-0.651	-3.939	-1.186
C11	-2.136	-5.257	-2.996
C12	-1.671	-4.460	-5.407
S13	0.571	-2.129	-5.494
H14	-2.562	0.184	5.955
H15	-3.826	-0.578	2.783
H16	0.631	3.347	6.459
H17	2.709	3.547	3.853
H18	0.345	5.829	4.235
H19	-1.518	4.744	-0.251
H20	-2.401	1.554	-0.823
H21	2.721	-0.913	1.035
H22	5.370	1.397	-2.503
H23	-0.716	-4.268	0.826
H24	-3.456	-6.740	-2.537
H25	-2.483	-5.156	-7.137

Angles: C1–C2–C3 123°, C1–C2–C4 121°, C3–C2–C4 116°, C2–C4–C5 112°, C4–C5–O6 123°, C4–C5–C7 118°, O6–C5–C7 119°, C5–C7–O8 109°, C5–C7–C9 111°, O8–C7–C9 112°, C7–C9–C10 128°, C7–C9–S13 121°, C10–C9–S13 111°, C9–C10–C11 113°, C10–C11–C12 112°, C11–C12–S13 112°, C9–S13–C12 92°